Calculated enthalpies of homolysis (isolated molecules, 298.15 K, machine-learned potential, ±1.9 kJ/mol)

CCC(N)C#N

bond,radicals formed,enthalpy of homolysis (kJ/mol)
C-C,CC[CH]N + [C]#N,474.4
N-H,CCC([NH])C#N + [H],429.8
C-H,[CH2]CC(N)C#N + [H],425.3
C-H,C[CH]C(N)C#N + [H],419.5
C-C,[CH3] + [CH2]C(N)C#N,383.9
C-H,CC[C](N)C#N + [H],348.4
C-N,CC[CH]C#N + [NH2],325.9
C-C,[CH2]C + N#C[CH]N,310.4

CCC(N)CC(F)(F)F

bond,radicals formed,enthalpy of homolysis (kJ/mol)
C-F,CCC(N)C[C](F)F + [F],531.4
N-H,CCC([NH])CC(F)(F)F + [H],426.6
C-H,CCC(N)[CH]C(F)(F)F + [H],426.2
C-C,[CH2]C(N)CC + F[C](F)F,425.0
C-H,[CH2]CC(N)CC(F)(F)F + [H],422.4
C-H,C[CH]C(N)CC(F)(F)F + [H],415.5
C-H,CC[C](N)CC(F)(F)F + [H],381.3
C-C,[CH3] + [CH2]C(N)CC(F)(F)F,377.9
C-C,CC[CH]N + [CH2]C(F)(F)F,361.0
C-N,CC[CH]CC(F)(F)F + [NH2],360.3
C-C,[CH2]C + N[CH]CC(F)(F)F,340.3